Molecules relaxed and distorted, calculated positions (Å). Atoms in the order of the SMILES, hydrogens last

C=C[C@@H](SC)S/C=C\B(O)O

Relaxed:
{"atoms": ["C", "C", "C", "S", "C", "S", "C", "C", "B", "O", "O", "H", "H", "H", "H", "H", "H", "H", "H", "H", "H", "H"],
 "positions": [[2.611, 0.694, 1.655], [1.649, -0.035, 1.094], [1.443, -0.123, -0.383], [1.753, -1.828, -0.909], [1.569, -1.646, -2.689], [-0.203, 0.52, -0.861], [-1.254, -0.618, -0.033], [-2.376, -0.275, 0.62], [-2.908, 1.161, 0.941], [-4.152, 1.237, 1.494], [-2.212, 2.315, 0.746], [2.721, 0.738, 2.729], [3.308, 1.265, 1.055], [0.956, -0.602, 1.706], [2.137, 0.539, -0.903], [1.752, -2.628, -3.119], [2.3, -0.942, -3.081], [0.564, -1.318, -2.941], [-0.951, -1.653, -0.152], [-2.97, -1.106, 0.988], [-4.396, 2.147, 1.677], [-1.341, 2.16, 0.364]]}

1.301 eV higher:
{"atoms": ["C", "C", "C", "S", "C", "S", "C", "C", "B", "O", "O", "H", "H", "H", "H", "H", "H", "H", "H", "H", "H", "H"],
 "positions": [[2.599, 0.727, 1.636], [1.603, -0.064, 1.166], [1.409, -0.12, -0.404], [1.708, -1.8, -0.878], [1.571, -1.695, -2.689], [-0.191, 0.557, -0.766], [-1.26, -0.68, -0.061], [-2.38, -0.374, 0.616], [-2.865, 1.161, 0.911], [-4.143, 1.21, 1.452], [-2.223, 2.406, 0.681], [2.75, 0.759, 2.771], [3.308, 1.223, 1.062], [0.917, -0.65, 1.685], [2.094, 0.58, -0.901], [1.742, -2.587, -3.151], [2.302, -0.895, -3.071], [0.573, -1.322, -2.979], [-0.881, -1.634, -0.145], [-2.979, -1.058, 1.06], [-4.356, 2.233, 1.685], [-1.322, 2.153, 0.325]]}

O=[N+]([O-])OCCCCl

Relaxed:
{"atoms": ["O", "N", "O", "O", "C", "C", "C", "Cl", "H", "H", "H", "H", "H", "H"],
 "positions": [[0.443, 2.819, -1.798], [-0.318, 1.933, -1.538], [-1.498, 1.839, -1.764], [0.298, 0.862, -0.876], [-0.624, -0.185, -0.506], [0.212, -1.203, 0.234], [0.851, -0.67, 1.5], [-0.385, -0.173, 2.692], [-1.406, 0.231, 0.124], [-1.067, -0.608, -1.404], [-0.428, -2.051, 0.474], [1.008, -1.564, -0.422], [1.463, 0.204, 1.304], [1.453, -1.433, 1.981]]}

3.761 eV higher:
{"atoms": ["O", "N", "O", "O", "C", "C", "C", "Cl", "H", "H", "H", "H", "H", "H"],
 "positions": [[0.387, 2.81, -1.773], [-0.313, 2.047, -1.651], [-1.528, 1.85, -1.712], [0.257, 0.953, -0.896], [-0.588, -0.169, -0.401], [0.294, -1.331, 0.179], [0.887, -0.777, 1.372], [-0.325, -0.187, 2.764], [-1.445, 0.224, 0.198], [-1.12, -0.539, -1.465], [-0.353, -1.989, 0.409], [1.03, -1.634, -0.432], [1.605, 0.301, 1.333], [1.408, -1.515, 1.97]]}

CO[C@@H]1NC(=O)[C@@H]1CC(C)=O

0.276 eV higher:
{"atoms": ["C", "O", "C", "N", "C", "O", "C", "C", "C", "C", "O", "H", "H", "H", "H", "H", "H", "H", "H", "H", "H", "H"],
 "positions": [[0.238, -0.186, -2.77], [0.044, -0.012, -1.381], [0.306, -1.232, -0.691], [-0.893, -2.13, -0.722], [-1.214, -2.011, 0.609], [-2.061, -2.521, 1.291], [-0.059, -1.025, 0.838], [-0.414, 0.363, 1.309], [0.8, 1.267, 1.356], [0.528, 2.738, 1.524], [1.924, 0.825, 1.267], [1.24, -0.569, -2.978], [-0.503, -0.872, -3.189], [0.121, 0.787, -3.235], [1.188, -1.647, -0.93], [-1.223, -2.772, -1.424], [0.723, -1.458, 1.456], [-0.839, 0.313, 2.314], [-1.173, 0.816, 0.67], [-0.152, 2.906, 2.36], [0.035, 3.111, 0.626], [1.458, 3.273, 1.682]]}

Relaxed:
{"atoms": ["C", "O", "C", "N", "C", "O", "C", "C", "C", "C", "O", "H", "H", "H", "H", "H", "H", "H", "H", "H", "H", "H"],
 "positions": [[0.238, -0.186, -2.77], [0.044, -0.012, -1.381], [0.229, -1.195, -0.671], [-0.893, -2.13, -0.722], [-1.214, -2.011, 0.609], [-2.061, -2.521, 1.291], [-0.059, -1.025, 0.838], [-0.414, 0.363, 1.309], [0.8, 1.267, 1.356], [0.528, 2.738, 1.524], [1.924, 0.825, 1.267], [1.24, -0.569, -2.978], [-0.503, -0.872, -3.189], [0.121, 0.787, -3.235], [1.188, -1.647, -0.93], [-1.223, -2.772, -1.424], [0.723, -1.458, 1.456], [-0.839, 0.313, 2.314], [-1.173, 0.816, 0.67], [-0.152, 2.906, 2.36], [0.035, 3.111, 0.626], [1.458, 3.273, 1.682]]}

NC[C@@H]1CC[C@H]1C(N)=O

Relaxed:
{"atoms": ["N", "C", "C", "C", "C", "C", "C", "N", "O", "H", "H", "H", "H", "H", "H", "H", "H", "H", "H", "H", "H"],
 "positions": [[-1.353, -1.634, -1.017], [0.096, -1.389, -1.056], [0.408, 0.023, -0.625], [1.891, 0.442, -0.522], [1.545, 1.226, 0.764], [0.255, 0.397, 0.875], [-0.999, 1.1, 1.334], [-2.139, 0.399, 1.111], [-0.98, 2.194, 1.871], [-1.797, -1.154, -1.791], [-1.547, -2.619, -1.147], [0.532, -1.576, -2.044], [0.569, -2.083, -0.358], [-0.146, 0.738, -1.24], [2.521, -0.423, -0.309], [2.316, 0.994, -1.356], [1.305, 2.268, 0.563], [2.246, 1.177, 1.592], [0.403, -0.495, 1.489], [-2.115, -0.427, 0.526], [-3.011, 0.84, 1.341]]}

0.523 eV higher:
{"atoms": ["N", "C", "C", "C", "C", "C", "C", "N", "O", "H", "H", "H", "H", "H", "H", "H", "H", "H", "H", "H", "H"],
 "positions": [[-1.393, -1.622, -1.039], [0.084, -1.403, -1.046], [0.401, 0.01, -0.626], [1.886, 0.49, -0.499], [1.527, 1.224, 0.772], [0.299, 0.394, 0.906], [-0.998, 1.094, 1.349], [-2.177, 0.426, 1.116], [-0.993, 2.226, 1.898], [-1.796, -1.172, -1.762], [-1.552, -2.634, -1.137], [0.555, -1.581, -2.042], [0.563, -2.083, -0.363], [-0.14, 0.755, -1.265], [2.561, -0.39, -0.298], [2.317, 1.009, -1.378], [1.319, 2.292, 0.547], [2.248, 1.162, 1.594], [0.389, -0.501, 1.465], [-2.134, -0.414, 0.479], [-3.024, 0.84, 1.33]]}

CP(C)[C@@H]1C(=O)N[C@H]1C=O

1.398 eV higher:
{"atoms": ["C", "P", "C", "C", "C", "O", "N", "C", "C", "O", "H", "H", "H", "H", "H", "H", "H", "H", "H", "H"],
 "positions": [[-1.719, -1.602, -1.199], [-0.564, -1.477, 0.221], [1.025, -1.778, -0.65], [-0.503, 0.365, 0.342], [0.17, 1.148, -0.797], [-0.12, 1.385, -2.188], [1.213, 1.529, 0.017], [0.633, 0.969, 1.228], [0.148, 1.975, 2.232], [0.293, 3.166, 2.104], [-2.725, -1.336, -0.875], [-1.74, -2.637, -1.542], [-1.421, -0.952, -2.021], [1.864, -1.51, -0.008], [1.101, -2.845, -0.862], [1.097, -1.222, -1.585], [-1.498, 0.743, 0.581], [1.802, 2.343, -0.068], [1.258, 0.224, 1.727], [-0.368, 1.549, 3.11]]}

Relaxed:
{"atoms": ["C", "P", "C", "C", "C", "O", "N", "C", "C", "O", "H", "H", "H", "H", "H", "H", "H", "H", "H", "H"],
 "positions": [[-1.719, -1.602, -1.199], [-0.564, -1.477, 0.221], [1.025, -1.778, -0.65], [-0.503, 0.365, 0.342], [0.17, 1.148, -0.797], [-0.071, 1.346, -1.956], [1.213, 1.529, 0.017], [0.633, 0.969, 1.228], [0.148, 1.975, 2.232], [0.293, 3.166, 2.104], [-2.725, -1.336, -0.875], [-1.74, -2.637, -1.542], [-1.421, -0.952, -2.021], [1.864, -1.51, -0.008], [1.101, -2.845, -0.862], [1.097, -1.222, -1.585], [-1.498, 0.743, 0.581], [1.802, 2.343, -0.068], [1.258, 0.224, 1.727], [-0.368, 1.549, 3.11]]}

C#CC[C@@H]1C(=O)N[C@@H]1Cc1ccccc1

0.713 eV higher:
{"atoms": ["C", "C", "C", "C", "C", "O", "N", "C", "C", "C", "C", "C", "C", "C", "C", "H", "H", "H", "H", "H", "H", "H", "H", "H", "H", "H", "H", "H"],
 "positions": [[-1.107, 4.046, -1.075], [-0.917, 3.106, -1.729], [-0.633, 1.825, -2.492], [0.703, 1.227, -2.054], [0.967, -0.169, -2.734], [1.102, -0.576, -3.89], [1.061, -0.77, -1.522], [0.739, 0.386, -0.754], [-0.528, 0.333, 0.152], [-0.308, -0.696, 1.225], [0.274, -0.339, 2.397], [0.491, -1.277, 3.408], [0.168, -2.62, 3.199], [-0.46, -2.983, 2.032], [-0.674, -2.002, 1.067], [-1.319, 4.908, -0.489], [-1.48, 1.169, -2.402], [-0.564, 2.107, -3.574], [1.517, 1.865, -2.231], [1.313, -1.733, -1.304], [1.572, 0.779, -0.148], [-0.693, 1.302, 0.572], [-1.328, 0.047, -0.483], [0.56, 0.704, 2.599], [0.975, -1.009, 4.313], [0.292, -3.343, 3.971], [-0.707, -4.037, 1.821], [-1.166, -2.32, 0.051]]}

Relaxed:
{"atoms": ["C", "C", "C", "C", "C", "O", "N", "C", "C", "C", "C", "C", "C", "C", "C", "H", "H", "H", "H", "H", "H", "H", "H", "H", "H", "H", "H", "H"],
 "positions": [[-1.114, 4.052, -1.068], [-0.907, 3.066, -1.729], [-0.622, 1.862, -2.508], [0.68, 1.201, -2.084], [0.98, -0.156, -2.74], [1.095, -0.553, -3.87], [1.061, -0.767, -1.521], [0.755, 0.43, -0.731], [-0.5, 0.316, 0.12], [-0.309, -0.699, 1.213], [0.283, -0.335, 2.423], [0.514, -1.282, 3.416], [0.157, -2.61, 3.21], [-0.436, -2.983, 2.009], [-0.667, -2.033, 1.019], [-1.308, 4.927, -0.499], [-1.454, 1.163, -2.417], [-0.545, 2.117, -3.565], [1.511, 1.895, -2.205], [1.3, -1.708, -1.255], [1.595, 0.745, -0.109], [-0.726, 1.296, 0.543], [-1.341, 0.023, -0.51], [0.56, 0.699, 2.59], [0.968, -0.981, 4.35], [0.332, -3.345, 3.981], [-0.723, -4.012, 1.843], [-1.137, -2.326, 0.089]]}

C=C[C@@H](Cl)C[C@@H](C=C)C(=O)O

Relaxed:
{"atoms": ["C", "C", "C", "Cl", "C", "C", "C", "C", "C", "O", "O", "H", "H", "H", "H", "H", "H", "H", "H", "H", "H", "H"],
 "positions": [[1.226, -0.335, -3.4], [0.666, -1.026, -2.41], [-0.289, -0.422, -1.439], [-1.864, -1.307, -1.563], [0.228, -0.495, -0.01], [-0.704, 0.106, 1.027], [-0.244, -0.08, 2.454], [0.92, -0.603, 2.829], [-0.902, 1.59, 0.794], [-0.236, 2.284, 0.071], [-1.93, 2.071, 1.519], [0.987, 0.708, -3.557], [1.936, -0.793, -4.071], [0.905, -2.073, -2.259], [-0.51, 0.605, -1.717], [0.412, -1.54, 0.242], [1.184, 0.031, 0.006], [-1.694, -0.35, 0.94], [-0.944, 0.26, 3.208], [1.163, -0.698, 3.877], [1.657, -0.951, 2.12], [-1.97, 3.018, 1.338]]}

0.653 eV higher:
{"atoms": ["C", "C", "C", "Cl", "C", "C", "C", "C", "C", "O", "O", "H", "H", "H", "H", "H", "H", "H", "H", "H", "H", "H"],
 "positions": [[1.226, -0.335, -3.4], [0.666, -1.026, -2.41], [-0.289, -0.422, -1.439], [-1.864, -1.307, -1.563], [0.228, -0.495, -0.01], [-0.704, 0.106, 1.027], [-0.244, -0.08, 2.454], [0.949, -0.615, 2.955], [-0.902, 1.59, 0.794], [-0.236, 2.284, 0.071], [-1.93, 2.071, 1.519], [0.987, 0.708, -3.557], [1.936, -0.793, -4.071], [0.905, -2.073, -2.259], [-0.51, 0.605, -1.717], [0.412, -1.54, 0.242], [1.184, 0.031, 0.006], [-1.694, -0.35, 0.94], [-0.944, 0.26, 3.208], [1.163, -0.698, 3.877], [1.657, -0.951, 2.12], [-1.97, 3.018, 1.338]]}